# Conformers (computed, gas phase, atoms numbered as in the SMILES, hydrogens last, ±0.1 kcal/mol)

## CC#C/C=C\C=C/c1ccc(C)cc1

conformer,shape,ΔE (kcal/mol)
1,C4-C5-C6-C7 175°; C6-C7-C8-C9 -39°,0.00
2,C4-C5-C6-C7 175°; C6-C7-C8-C9 143°,0.00
3,C4-C5-C6-C7 44°; C6-C7-C8-C9 -152°,3.58
4,C4-C5-C6-C7 -45°; C6-C7-C8-C9 147°,3.58

## CC#C/C=C\C=C\c1ccc(C)cc1

conformer,shape,ΔE (kcal/mol)
1,C4-C5-C6-C7 -180°; C6-C7-C8-C9 3°,0.00
2,C4-C5-C6-C7 10°; C6-C7-C8-C9 4°,3.52

## CC(=O)/C=C/C=C\C(C)(C)C

conformer,shape,ΔE (kcal/mol)
1,C1-C2-C4-C5 0°; C4-C5-C6-C7 -180°; C6-C7-C8-C9 62°,0.00
2,C1-C2-C4-C5 179°; C4-C5-C6-C7 179°; C6-C7-C8-C9 62°,0.17
3,C1-C2-C4-C5 0°; C4-C5-C6-C7 180°; C6-C7-C8-C9 0°,0.20
4,C1-C2-C4-C5 -180°; C4-C5-C6-C7 180°; C6-C7-C8-C9 0°,0.47

## CC(=O)/C=C\C=C\C(C)(C)C

conformer,shape,ΔE (kcal/mol)
1,C1-C2-C4-C5 -179°; C4-C5-C6-C7 -179°; C6-C7-C8-C9 3°,0.00
2,C1-C2-C4-C5 0°; C4-C5-C6-C7 178°; C6-C7-C8-C9 121°,1.93
3,C1-C2-C4-C5 43°; C4-C5-C6-C7 40°; C6-C7-C8-C9 119°,5.53

## CC(=O)/C=C/C=C/[C@@H]1CO1

conformer,shape,ΔE (kcal/mol)
1,C1-C2-C4-C5 0°; C4-C5-C6-C7 -179°; C6-C7-C8-C9 -151°,0.00
2,C1-C2-C4-C5 179°; C4-C5-C6-C7 -179°; C6-C7-C8-C9 -151°,0.31
3,C1-C2-C4-C5 0°; C4-C5-C6-C7 -180°; C6-C7-C8-C9 68°,0.53
4,C1-C2-C4-C5 -180°; C4-C5-C6-C7 -180°; C6-C7-C8-C9 68°,0.63
5,C1-C2-C4-C5 -1°; C4-C5-C6-C7 28°; C6-C7-C8-C9 70°,3.34

## CC(=O)/C=C/C=C\[C@@H]1CO1

conformer,shape,ΔE (kcal/mol)
1,C1-C2-C4-C5 -1°; C4-C5-C6-C7 177°; C6-C7-C8-C9 -147°,0.00
2,C1-C2-C4-C5 -179°; C4-C5-C6-C7 179°; C6-C7-C8-C9 -147°,0.03
3,C1-C2-C4-C5 0°; C4-C5-C6-C7 179°; C6-C7-C8-C9 77°,0.36
4,C1-C2-C4-C5 176°; C4-C5-C6-C7 -179°; C6-C7-C8-C9 56°,1.81